Calculated effects of one substituent (gas phase, 298.15 K, ±0.5 kcal/mol)

Bond dissociation enthalpy

substituent,molecule,product,bond dissociation enthalpy (kcal/mol)
dimethylamino,CN(C)c1ccc2cccc(F)c2c1,CN(C)c1ccc2cc[c]c(F)c2c1 + [H],115.2
amino,Nc1ccc2cccc(F)c2c1,Nc1ccc2cc[c]c(F)c2c1 + [H],115.2
cyclopropyl,Fc1cccc2ccc(C3CC3)cc12,Fc1[c]ccc2ccc(C3CC3)cc12 + [H],115.3
methoxy,COc1ccc2cccc(F)c2c1,COc1ccc2cc[c]c(F)c2c1 + [H],115.3
methylthio,CSc1ccc2cccc(F)c2c1,CSc1ccc2cc[c]c(F)c2c1 + [H],115.4
methyl,Cc1ccc2cccc(F)c2c1,Cc1ccc2cc[c]c(F)c2c1 + [H],115.4
ethyl,CCc1ccc2cccc(F)c2c1,CCc1ccc2cc[c]c(F)c2c1 + [H],115.4
acetamido,CC(=O)Nc1ccc2cccc(F)c2c1,CC(=O)Nc1ccc2cc[c]c(F)c2c1 + [H],115.4
phenyl,Fc1cccc2ccc(-c3ccccc3)cc12,Fc1[c]ccc2ccc(-c3ccccc3)cc12 + [H],115.4
vinyl,C=Cc1ccc2cccc(F)c2c1,C=Cc1ccc2cc[c]c(F)c2c1 + [H],115.4
acetoxy,CC(=O)Oc1ccc2cccc(F)c2c1,CC(=O)Oc1ccc2cc[c]c(F)c2c1 + [H],115.5
chloro,Fc1cccc2ccc(Cl)cc12,Fc1[c]ccc2ccc(Cl)cc12 + [H],115.6
ethynyl,C#Cc1ccc2cccc(F)c2c1,C#Cc1ccc2cc[c]c(F)c2c1 + [H],115.6
bromo,Fc1cccc2ccc(Br)cc12,Fc1[c]ccc2ccc(Br)cc12 + [H],115.6
carbamoyl,NC(=O)c1ccc2cccc(F)c2c1,NC(=O)c1ccc2cc[c]c(F)c2c1 + [H],115.6
methoxycarbonyl,COC(=O)c1ccc2cccc(F)c2c1,COC(=O)c1ccc2cc[c]c(F)c2c1 + [H],115.6
carboxy,O=C(O)c1ccc2cccc(F)c2c1,O=C(O)c1ccc2cc[c]c(F)c2c1 + [H],115.7
methylsulfonyl,CS(=O)(=O)c1ccc2cccc(F)c2c1,CS(=O)(=O)c1ccc2cc[c]c(F)c2c1 + [H],115.8
cyano,N#Cc1ccc2cccc(F)c2c1,N#Cc1ccc2cc[c]c(F)c2c1 + [H],115.8
nitro,O=[N+]([O-])c1ccc2cccc(F)c2c1,O=[N+]([O-])c1ccc2cc[c]c(F)c2c1 + [H],115.9

substituent,molecule,product,bond dissociation enthalpy (kcal/mol)
bromo,C=CCCC(Br)C=C,[CH2]C=C + [CH2]C(Br)C=C,73.5
dimethylphosphino,C=CCCC(C=C)P(C)C,[CH2]C=C + [CH2]C(C=C)P(C)C,74.0
dihydroxyboryl,C=CCCC(C=C)B(O)O,[CH2]C=C + [CH2]C(C=C)B(O)O,74.3
methoxymethyl,C=CCCC(C=C)COC,[CH2]C=C + [CH2]C(C=C)COC,74.6
carboxymethyl,C=CCCC(C=C)CC(=O)O,[CH2]C=C + [CH2]C(C=C)CC(=O)O,74.9
hydroxymethyl,C=CCCC(C=C)CO,[CH2]C=C + [CH2]C(C=C)CO,75.2
methylsulfonyl,C=CCCC(C=C)S(C)(=O)=O,[CH2]C=C + [CH2]C(C=C)S(C)(=O)=O,75.3
formyl,C=CCCC(C=C)C=O,[CH2]C=C + [CH2]C(C=C)C=O,75.4
isopropenyl,C=CCCC(C=C)C(=C)C,[CH2]C=C + [CH2]C(C=C)C(=C)C,75.5
2-oxopropyl,C=CCCC(C=C)CC(C)=O,[CH2]C=C + [CH2]C(C=C)CC(C)=O,75.7
vinyl,C=CCCC(C=C)C=C,[CH2]C=C + [CH2]C(C=C)C=C,75.8
acetyl,C=CCCC(C=C)C(C)=O,[CH2]C=C + [CH2]C(C=C)C(C)=O,75.8
cyclobutyl,C=CCCC(C=C)C1CCC1,[CH2]C=C + [CH2]C(C=C)C1CCC1,75.9
phenyl,C=CCCC(C=C)c1ccccc1,[CH2]C=C + [CH2]C(C=C)c1ccccc1,76.0
methoxycarbonyl,C=CCCC(C=C)C(=O)OC,[CH2]C=C + [CH2]C(C=C)C(=O)OC,76.2
methoxy,C=CCCC(C=C)OC,[CH2]C=C + [CH2]C(C=C)OC,76.5
trifluoromethyl,C=CCCC(C=C)C(F)(F)F,[CH2]C=C + [CH2]C(C=C)C(F)(F)F,76.7
2-furyl,C=CCCC(C=C)c1ccco1,[CH2]C=C + [CH2]C(C=C)c1ccco1,76.8
cyano,C=CCCC(C#N)C=C,[CH2]C=C + [CH2]C(C#N)C=C,77.2
trifluoromethoxy,C=CCCC(C=C)OC(F)(F)F,[CH2]C=C + [CH2]C(C=C)OC(F)(F)F,77.4

Proton affinity

substituent,molecule,product,proton affinity (kcal/mol)
nitro,CSc1coc([N+](=O)[O-])n1,CSc1coc([N+](=O)[O-])[nH+]1,198.0
cyano,CSc1coc(C#N)n1,CSc1coc(C#N)[nH+]1,198.8
fluoro,CSc1coc(F)n1,CSc1coc(F)[nH+]1,203.7
methylsulfonyl,CSc1coc(S(C)(=O)=O)n1,CSc1coc(S(C)(=O)=O)[nH+]1,208.1
chloro,CSc1coc(Cl)n1,CSc1coc(Cl)[nH+]1,208.7
carboxy,CSc1coc(C(=O)O)n1,CSc1coc(C(=O)O)[nH+]1,210.0
H,CSc1cocn1,CSc1coc[nH+]1,211.6
carbamoyl,CSc1coc(C(N)=O)n1,CSc1coc(C(N)=O)[nH+]1,212.9
acetyl,CSc1coc(C(C)=O)n1,CSc1coc(C(C)=O)[nH+]1,213.1
hydroxy,CSc1coc(O)n1,CSc1coc(O)[nH+]1,213.9
methoxy,COc1nc(SC)co1,COc1[nH+]c(SC)co1,218.5
methylthio,CSc1coc(SC)n1,CSc1coc(SC)[nH+]1,218.8
acetoxy,CSc1coc(OC(C)=O)n1,CSc1coc(OC(C)=O)[nH+]1,219.5
ethyl,CCc1nc(SC)co1,CCc1[nH+]c(SC)co1,220.0
isopropyl,CSc1coc(C(C)C)n1,CSc1coc(C(C)C)[nH+]1,220.7
phenyl,CSc1coc(-c2ccccc2)n1,CSc1coc(-c2ccccc2)[nH+]1,221.1
cyclopropyl,CSc1coc(C2CC2)n1,CSc1coc(C2CC2)[nH+]1,221.5
aminomethyl,CSc1coc(CN)n1,CSc1coc(CN)[nH+]1,223.3
acetamido,CSc1coc(NC(C)=O)n1,CSc1coc(NC(C)=O)[nH+]1,225.2
dimethylamino,CSc1coc(N(C)C)n1,CSc1coc(N(C)C)[nH+]1,228.1